Geometry of O[C@@H](c1ccccc1)n1ccc2c1C[C@@H]1CCCCN[C@H]1C2, C19H24N2O, calculated (isolated molecules, Å, at the energy minimum):

46
O[C@@H](c1ccccc1)n1ccc2c1C[C@@H]1CCCCN[C@H]1C2
C -0.5451 -2.9236 2.1790
C -1.1287 1.2981 0.3625
C -0.7906 -3.2227 -0.2843
C -0.5381 -0.6780 2.2891
H -0.3508 -1.9565 4.1261
H 1.7978 3.3277 1.2691
H -0.5973 -4.2491 0.0424
H 0.8556 1.3796 1.1671
H -2.7107 -3.3315 -0.1555
H -0.5186 -3.9874 2.3407
C 2.1506 -2.1318 -3.2241
H -1.8581 3.1286 -0.5011
H -1.4115 1.0848 3.1598
C -1.1570 2.3354 -0.7640
H 0.9945 2.2512 -1.0679
H 0.1324 -0.0558 -0.7597
C 1.5451 -2.6106 -0.9428
C 2.5038 -2.2591 -1.8836
O -2.0788 -3.1303 -0.8503
H -0.3451 4.8668 -0.2365
H 0.9335 4.7744 1.7940
H 2.8948 -1.8526 -3.9565
N -0.2135 3.0477 1.8751
C 0.2265 -2.8375 -1.3350
C 0.8268 3.8460 1.2320
C -0.4669 0.7547 2.7146
H 0.3109 0.8896 3.4712
C -0.4606 -1.8748 3.0580
H 1.3636 4.7255 -0.6275
C -0.7964 -0.0959 -0.1793
H -1.1471 -2.8907 -2.9737
N -0.6681 -2.4150 0.9041
C -0.1243 -2.7192 -2.6750
H -1.5777 -0.4268 -0.8664
C -0.6643 -1.0380 0.9698
H -2.1315 1.2538 0.8008
C -0.1620 1.6355 1.5057
H 0.5589 -2.2631 -4.6555
C 0.1847 2.9868 -1.1073
H 0.1462 3.3378 -2.1399
C 0.8382 -2.3630 -3.6161
H -0.1019 3.1237 2.8772
H 1.8115 -2.6869 0.1038
C 0.5082 4.1845 -0.2155
H -1.5616 1.8456 -1.6532
H 3.5227 -2.0776 -1.5715

Rotational constants (GHz): 0.404, 0.218, 0.168